# Calculated isomers (gas phase, 298.15 K)

## C7H10ClN3O (±2 kJ/mol)

| isomer | relative enthalpy (kJ/mol) |
| --- | --- |
| C[C@H](Cl)Oc1cnc(CN)cn1 | 0 |
| NNc1ccnc(Cl)c1CCO | 59 |
| COc1ncnc(N(C)C)c1Cl | 25 |

## C7H13NO2 (±0.8 kJ/mol)

| isomer | relative enthalpy (kJ/mol) |
| --- | --- |
| CC[C@H]1NC(=O)[C@H]1CCO | 4 |
| CC[C@H]1NC(=O)[C@@H]1CCO | 0 |

## C9H12O3 (±0.9 kJ/mol)

| isomer | relative enthalpy (kJ/mol) |
| --- | --- |
| O=C(O)C[C@H]1CCC=C1[C@@H]1CO1 | 0 |
| O=C(O)C[C@H]1CCC=C1[C@H]1CO1 | 2 |

## C5H7BrO5 (±2 kJ/mol)

| isomer | relative enthalpy (kJ/mol) |
| --- | --- |
| O=C(O)CCOC(=O)OCBr | 0 |
| CC(=O)OCOC(=O)OCBr | 28 |

## C12H13BrO (±3 kJ/mol)

| isomer | relative enthalpy (kJ/mol) |
| --- | --- |
| CC(C)(C)c1ccc2cc(Br)oc2c1 | 50 |
| O=C1CC[C@H](Br)C[C@H]1c1ccccc1 | 0 |

## C9H10O2 (±0.9 kJ/mol)

| isomer | relative enthalpy (kJ/mol) |
| --- | --- |
| C=C/C=C\OCc1ccco1 | 1 |
| C=C/C=C/OCc1ccco1 | 0 |

## C6H13NO2S2 (±2 kJ/mol)

| isomer | relative enthalpy (kJ/mol) |
| --- | --- |
| CSCC(=O)N(C)C[S@](C)=O | 0 |
| CN(C)CSC(=O)C[S@](C)=O | 48 |
| CN(C)COC(=S)C[S@](C)=O | 86 |
| CS/C=C/N(C)CS(C)(=O)=O | 60 |

## C5H13NO3S (±0.8 kJ/mol)

| isomer | relative enthalpy (kJ/mol) |
| --- | --- |
| CO[C@](O)(CCN)[S@@](C)=O | 3 |
| CO[C@](O)(CCN)[S@](C)=O | 0 |